## Calculated conformers (isolated molecules, atoms numbered as in the SMILES, hydrogens last, ±0.1 kcal/mol)

### CC(C)(C)CC(C)(C)n1ccnn1

conformer: shape, relative energy (kcal/mol)
1: C1-C2-C5-C6 -165°; C2-C5-C6-C7 -53°; C5-C6-N9-C10 -134°, 0.00
2: C1-C2-C5-C6 -165°; C2-C5-C6-C7 -53°; C5-C6-N9-C10 57°, 0.58
3: C1-C2-C5-C6 -167°; C2-C5-C6-C7 -51°; C5-C6-N9-C10 -102°, 2.21
4: C1-C2-C5-C6 -49°; C2-C5-C6-C7 -50°; C5-C6-N9-C10 106°, 2.31

### CC(C)(C)CC(C)(C)n1ncnn1

1: C1-C2-C5-C6 -47°; C2-C5-C6-C7 -175°; C5-C6-N9-N10 54°, 0.00
2: C1-C2-C5-C6 78°; C2-C5-C6-C7 -175°; C5-C6-N9-N10 -131°, 0.35
3: C1-C2-C5-C6 76°; C2-C5-C6-C7 -51°; C5-C6-N9-N10 75°, 2.38
4: C1-C2-C5-C6 -49°; C2-C5-C6-C7 -52°; C5-C6-N9-N10 -71°, 2.39

### CC(C)(C)C[C@](C)(C/C=N/c1nn[nH]n1)c1ccccc1

1: C1-C2-C5-C6 -164°; C2-C5-C6-C7 -55°; C5-C6-C8-C9 -172°; C6-C8-C9-N10 -108°; C9-N10-C11-N12 22°, 0.00
2: C1-C2-C5-C6 -164°; C2-C5-C6-C7 -55°; C5-C6-C8-C9 -175°; C6-C8-C9-N10 -113°; C9-N10-C11-N12 -4°, 0.10
3: C1-C2-C5-C6 -46°; C2-C5-C6-C7 -55°; C5-C6-C8-C9 -168°; C6-C8-C9-N10 128°; C9-N10-C11-N12 -12°, 0.73
4: C1-C2-C5-C6 73°; C2-C5-C6-C7 -171°; C5-C6-C8-C9 167°; C6-C8-C9-N10 -128°; C9-N10-C11-N12 -23°, 1.39
5: C1-C2-C5-C6 45°; C2-C5-C6-C7 175°; C5-C6-C8-C9 58°; C6-C8-C9-N10 117°; C9-N10-C11-N12 -5°, 1.44

### CC(C)(C)C[C@](C)(C/C=N\c1nn[nH]n1)c1ccccc1

1: C1-C2-C5-C6 79°; C2-C5-C6-C7 -56°; C5-C6-C8-C9 -174°; C6-C8-C9-N10 -110°; C9-N10-C11-N12 -57°, 0.00
2: C1-C2-C5-C6 -165°; C2-C5-C6-C7 -57°; C5-C6-C8-C9 67°; C6-C8-C9-N10 -98°; C9-N10-C11-N12 -52°, 0.59
3: C1-C2-C5-C6 59°; C2-C5-C6-C7 -68°; C5-C6-C8-C9 66°; C6-C8-C9-N10 -97°; C9-N10-C11-N12 -51°, 0.88
4: C1-C2-C5-C6 51°; C2-C5-C6-C7 178°; C5-C6-C8-C9 53°; C6-C8-C9-N10 -153°; C9-N10-C11-N12 -36°, 0.90
5: C1-C2-C5-C6 80°; C2-C5-C6-C7 -55°; C5-C6-C8-C9 -58°; C6-C8-C9-N10 -100°; C9-N10-C11-N12 -46°, 0.96

### CC(C)(C)C[C@](C)(CO)c1nsc(O[C@H](CNN)C(F)(F)F)n1

1: C1-C2-C5-C6 -165°; C2-C5-C6-C7 -56°; C5-C6-C8-O9 -51°; C6-C8-O9-H40 -49°; C5-C6-C10-N11 56°; hydrogen bond O9-H···N11 2.08 Å; hydrogen bond N18-H···N23 2.30 Å, 0.00
2: C1-C2-C5-C6 -72°; C2-C5-C6-C7 -76°; C5-C6-C8-O9 -175°; C6-C8-O9-H40 80°; C5-C6-C10-N11 -109°, 1.70
3: C1-C2-C5-C6 -74°; C2-C5-C6-C7 -74°; C5-C6-C8-O9 63°; C6-C8-O9-H40 -176°; C5-C6-C10-N11 -111°, 3.07
4: C1-C2-C5-C6 79°; C2-C5-C6-C7 -54°; C5-C6-C8-O9 64°; C6-C8-O9-H40 72°; C5-C6-C10-N11 -130°, 3.38
5: C1-C2-C5-C6 -72°; C2-C5-C6-C7 -75°; C5-C6-C8-O9 -177°; C6-C8-O9-H40 -70°; C5-C6-C10-N11 -112°, 5.01

### CC(C)(C)C[C@H]([C@H]1CCCN1)C(C)(C)C

1: C1-C2-C5-C6 -59°; C2-C5-C6-C7 -112°; C5-C6-C7-C8 -59°; C5-C6-C12-C13 180°, 0.00
2: C1-C2-C5-C6 64°; C2-C5-C6-C7 -119°; C5-C6-C7-C8 63°; C5-C6-C12-C13 -47°, 1.16
3: C1-C2-C5-C6 55°; C2-C5-C6-C7 -93°; C5-C6-C7-C8 148°; C5-C6-C12-C13 174°, 1.18
4: C1-C2-C5-C6 61°; C2-C5-C6-C7 -114°; C5-C6-C7-C8 -58°; C5-C6-C12-C13 -178°, 1.35